Calculated conformers (gas phase, atoms numbered as in the SMILES, hydrogens last, machine-learned potential, ±0.004 eV)

C#CNC(=S)Nc1ccc(C(F)(F)F)cc1:

{"conformer": "1", "shape": "C2-N3-C4-S5 180°; N3-C4-N6-C7 180°; C4-N6-C7-C8 -167°; C9-C10-C11-F12 -88°", "delta_e_ev": 0.000}
{"conformer": "2", "shape": "C2-N3-C4-S5 -153°; N3-C4-N6-C7 32°; C4-N6-C7-C8 -155°; C9-C10-C11-F12 89°", "delta_e_ev": 0.152}
{"conformer": "3", "shape": "C2-N3-C4-S5 2°; N3-C4-N6-C7 8°; C4-N6-C7-C8 -138°; C9-C10-C11-F12 -38°", "delta_e_ev": 0.183}
{"conformer": "4", "shape": "C2-N3-C4-S5 3°; N3-C4-N6-C7 10°; C4-N6-C7-C8 -139°; C9-C10-C11-F12 -97°", "delta_e_ev": 0.185}
{"conformer": "5", "shape": "C2-N3-C4-S5 2°; N3-C4-N6-C7 -179°; C4-N6-C7-C8 44°; C9-C10-C11-F12 -34°", "delta_e_ev": 0.270}

C#CNC(=S)Nc1ccc(Cl)cc1:

{"conformer": "1", "shape": "C2-N3-C4-S5 -179°; N3-C4-N6-C7 -179°; C4-N6-C7-C8 -15°", "delta_e_ev": 0.000}
{"conformer": "2", "shape": "C2-N3-C4-S5 154°; N3-C4-N6-C7 -31°; C4-N6-C7-C8 -34°", "delta_e_ev": 0.145}
{"conformer": "3", "shape": "C2-N3-C4-S5 -1°; N3-C4-N6-C7 -6°; C4-N6-C7-C8 -52°", "delta_e_ev": 0.163}
{"conformer": "4", "shape": "C2-N3-C4-S5 2°; N3-C4-N6-C7 -179°; C4-N6-C7-C8 -135°", "delta_e_ev": 0.268}

C#CNC(=S)Nc1ccc(OC)cc1:

{"conformer": "1", "shape": "C2-N3-C4-S5 177°; N3-C4-N6-C7 178°; C4-N6-C7-C8 51°; C9-C10-O11-C12 -179°", "delta_e_ev": 0.000}
{"conformer": "2", "shape": "C2-N3-C4-S5 -180°; N3-C4-N6-C7 -179°; C4-N6-C7-C8 170°; C9-C10-O11-C12 -180°", "delta_e_ev": 0.004}
{"conformer": "3", "shape": "C2-N3-C4-S5 -1°; N3-C4-N6-C7 -6°; C4-N6-C7-C8 118°; C9-C10-O11-C12 0°", "delta_e_ev": 0.122}
{"conformer": "4", "shape": "C2-N3-C4-S5 -155°; N3-C4-N6-C7 29°; C4-N6-C7-C8 -139°; C9-C10-O11-C12 180°", "delta_e_ev": 0.131}
{"conformer": "5", "shape": "C2-N3-C4-S5 -155°; N3-C4-N6-C7 28°; C4-N6-C7-C8 -140°; C9-C10-O11-C12 0°", "delta_e_ev": 0.136}

C=C(C)NC(=S)NC#N:

{"conformer": "1", "shape": "C1-C2-N4-C5 -1°; C2-N4-C5-S6 0°; N4-C5-N7-C8 0°", "delta_e_ev": 0.000}
{"conformer": "2", "shape": "C1-C2-N4-C5 164°; C2-N4-C5-S6 -1°; N4-C5-N7-C8 2°", "delta_e_ev": 0.049}
{"conformer": "3", "shape": "C1-C2-N4-C5 -38°; C2-N4-C5-S6 175°; N4-C5-N7-C8 -177°", "delta_e_ev": 0.107}
{"conformer": "4", "shape": "C1-C2-N4-C5 38°; C2-N4-C5-S6 -154°; N4-C5-N7-C8 29°", "delta_e_ev": 0.119}

16
C=C(C)NC(=S)NC#N conformer 1, 0.000 eV
C -1.96 -1.02 -0.28
C -0.70 -0.68 -0.58
C 0.01 -1.18 -1.80
N 0.14 0.17 0.18
C -0.08 0.85 1.32
S -1.44 0.93 2.25
N 1.04 1.58 1.74
C 2.20 1.62 1.07
N 3.16 1.58 0.43
H -2.46 -0.66 0.60
H -2.48 -1.67 -0.96
H 0.32 -0.34 -2.43
H -0.64 -1.82 -2.38
H 0.91 -1.74 -1.53
H 1.06 0.27 -0.22
H 0.92 2.12 2.58

16
C=C(C)NC(=S)NC#N conformer 2, 0.049 eV
C 0.12 0.88 2.03
C 0.29 -0.06 1.10
C 0.87 -1.40 1.39
N -0.19 0.25 -0.20
C 0.07 -0.32 -1.39
S 1.05 -1.58 -1.78
N -0.63 0.30 -2.44
C -1.42 1.36 -2.29
N -2.09 2.29 -2.08
H 0.42 0.68 3.05
H -0.31 1.85 1.81
H 0.99 -1.50 2.46
H 1.83 -1.54 0.90
H 0.22 -2.20 1.03
H -0.77 1.07 -0.22
H -0.44 -0.08 -3.36

16
C=C(C)NC(=S)NC#N conformer 3, 0.107 eV
C -0.07 -0.19 -1.68
C 0.71 -0.42 -0.62
C 2.21 -0.43 -0.69
N 0.22 -0.70 0.67
C -0.86 -0.21 1.33
S -1.33 -0.77 2.80
N -1.50 0.83 0.68
C -2.55 1.47 1.23
N -3.46 2.07 1.61
H -1.15 -0.28 -1.64
H 0.38 0.05 -2.63
H 2.54 -0.27 -1.71
H 2.63 0.35 -0.05
H 2.59 -1.39 -0.35
H 0.76 -1.33 1.23
H -1.11 1.21 -0.17

16
C=C(C)NC(=S)NC#N conformer 4, 0.119 eV
C 1.03 0.25 -1.29
C 0.74 0.48 -0.01
C 1.71 0.39 1.12
N -0.58 0.84 0.39
C -1.76 0.39 -0.09
S -3.16 1.24 -0.05
N -1.74 -0.91 -0.61
C -0.90 -1.86 -0.19
N -0.17 -2.70 0.16
H 2.03 -0.07 -1.56
H 0.29 0.34 -2.07
H 2.71 0.22 0.75
H 1.43 -0.43 1.78
H 1.71 1.31 1.71
H -0.68 1.71 0.89
H -2.65 -1.21 -0.94

C=C(C)NC(=S)NC(F)(F)F:

{"conformer": "1", "shape": "C1-C2-N4-C5 3°; C2-N4-C5-S6 -6°; N4-C5-N7-C8 -39°; C5-N7-C8-F9 -167°", "delta_e_ev": 0.000}
{"conformer": "2", "shape": "C1-C2-N4-C5 -36°; C2-N4-C5-S6 177°; N4-C5-N7-C8 -172°; C5-N7-C8-F9 58°", "delta_e_ev": 0.034}
{"conformer": "3", "shape": "C1-C2-N4-C5 -163°; C2-N4-C5-S6 -148°; N4-C5-N7-C8 60°; C5-N7-C8-F9 -74°", "delta_e_ev": 0.173}

18
C=C(C)NC(=S)NC(F)(F)F conformer 1, 0.000 eV
C -2.42 0.80 0.11
C -1.23 0.72 -0.47
C -0.99 1.13 -1.89
N -0.03 0.24 0.12
C 0.21 -0.28 1.34
S -0.80 -0.40 2.62
N 1.54 -0.71 1.49
C 2.27 -1.36 0.48
F 3.37 -1.88 1.02
F 2.64 -0.50 -0.49
F 1.60 -2.34 -0.13
H -3.24 1.17 -0.48
H -2.60 0.51 1.13
H -0.23 1.92 -1.95
H -0.63 0.28 -2.49
H -1.90 1.50 -2.34
H 0.77 0.33 -0.49
H 1.68 -1.12 2.41

18
C=C(C)NC(=S)NC(F)(F)F conformer 2, 0.034 eV
C -0.49 -0.76 -1.65
C 0.70 -0.58 -1.07
C 1.96 -0.38 -1.84
N 0.91 -0.61 0.32
C 0.15 -0.17 1.36
S 0.63 -0.39 2.92
N -1.01 0.47 0.98
C -1.88 1.15 1.86
F -1.30 2.14 2.53
F -2.45 0.35 2.74
F -2.84 1.69 1.10
H -1.39 -1.00 -1.09
H -0.57 -0.70 -2.72
H 1.77 -0.41 -2.91
H 2.68 -1.16 -1.60
H 2.42 0.58 -1.59
H 1.81 -0.94 0.64
H -1.12 0.71 0.01

18
C=C(C)NC(=S)NC(F)(F)F conformer 3, 0.173 eV
C -0.34 0.26 2.43
C -0.55 -0.09 1.16
C -1.75 0.32 0.37
N 0.37 -1.00 0.56
C 0.59 -1.28 -0.74
S 1.04 -2.77 -1.28
N 0.43 -0.21 -1.64
C 1.23 0.95 -1.49
F 0.85 1.71 -0.47
F 1.13 1.67 -2.61
F 2.53 0.68 -1.31
H 0.54 -0.06 2.97
H -1.07 0.87 2.95
H -2.24 -0.56 -0.05
H -1.50 0.98 -0.46
H -2.45 0.83 1.03
H 0.67 -1.75 1.16
H 0.52 -0.56 -2.59

C=C(C)NC(=S)NC(N)=O:

{"conformer": "1", "shape": "C1-C2-N4-C5 0°; C2-N4-C5-S6 0°; N4-C5-N7-C8 0°; C5-N7-C8-N9 -179°; N7-C8-N9-H18 -169°; hydrogen bond N4-H···O10 1.79 Å", "delta_e_ev": 0.000}
{"conformer": "2", "shape": "C1-C2-N4-C5 177°; C2-N4-C5-S6 -1°; N4-C5-N7-C8 0°; C5-N7-C8-N9 180°; N7-C8-N9-H18 170°; hydrogen bond N4-H···O10 1.78 Å", "delta_e_ev": 0.057}
{"conformer": "3", "shape": "C1-C2-N4-C5 37°; C2-N4-C5-S6 -176°; N4-C5-N7-C8 -178°; C5-N7-C8-N9 2°; N7-C8-N9-H18 -178°", "delta_e_ev": 0.060}
{"conformer": "4", "shape": "C1-C2-N4-C5 1°; C2-N4-C5-S6 0°; N4-C5-N7-C8 -179°; C5-N7-C8-N9 -1°; N7-C8-N9-H18 0°", "delta_e_ev": 0.227}

19
C=C(C)NC(=S)NC(N)=O conformer 1, 0.000 eV
C -1.23 2.55 -0.63
C -0.43 1.79 0.12
C 0.32 2.32 1.31
N -0.15 0.42 -0.07
C -0.59 -0.45 -0.99
S -1.63 -0.20 -2.25
N -0.08 -1.74 -0.83
C 0.79 -2.23 0.12
N 1.10 -3.55 -0.04
O 1.28 -1.55 1.01
H -1.77 2.17 -1.48
H -1.33 3.59 -0.35
H 0.03 1.79 2.22
H 0.12 3.38 1.44
H 1.40 2.18 1.18
H 0.50 0.01 0.60
H -0.40 -2.36 -1.56
H 1.59 -3.96 0.74
H 0.48 -4.15 -0.55

19
C=C(C)NC(=S)NC(N)=O conformer 2, 0.057 eV
C 1.77 -0.26 2.05
C 0.53 0.12 1.74
C -0.42 0.68 2.75
N 0.15 -0.02 0.38
C -1.00 0.21 -0.25
S -2.46 0.75 0.33
N -0.95 -0.04 -1.63
C 0.11 -0.49 -2.39
N -0.19 -0.63 -3.71
O 1.21 -0.77 -1.94
H 2.45 -0.66 1.31
H 2.12 -0.17 3.07
H -1.31 0.06 2.84
H 0.09 0.73 3.70
H -0.77 1.67 2.46
H 0.89 -0.37 -0.23
H -1.84 0.10 -2.06
H 0.60 -0.80 -4.31
H -0.96 -0.12 -4.12

19
C=C(C)NC(=S)NC(N)=O conformer 3, 0.060 eV
C -1.77 1.09 0.12
C -0.53 1.53 0.37
C -0.12 2.96 0.21
N 0.52 0.71 0.84
C 0.84 -0.58 0.55
S 2.10 -1.28 1.39
N 0.11 -1.14 -0.44
C 0.09 -2.43 -1.02
N 0.92 -3.35 -0.50
O -0.69 -2.62 -1.93
H -2.08 0.08 0.31
H -2.51 1.78 -0.26
H 0.28 3.35 1.15
H -0.97 3.58 -0.08
H 0.66 3.06 -0.54
H 1.18 1.14 1.47
H -0.55 -0.55 -0.91
H 0.92 -4.25 -0.95
H 1.59 -3.09 0.21

19
C=C(C)NC(=S)NC(N)=O conformer 4, 0.227 eV
C 0.99 1.83 -1.76
C 1.27 1.31 -0.56
C 2.47 1.74 0.24
N 0.54 0.33 0.15
C -0.59 -0.36 -0.14
S -1.47 -0.19 -1.53
N -0.91 -1.22 0.89
C -1.94 -2.16 1.12
N -2.87 -2.30 0.17
O -1.90 -2.78 2.17
H 0.13 1.54 -2.34
H 1.66 2.57 -2.15
H 2.18 2.17 1.19
H 3.04 2.48 -0.32
H 3.13 0.88 0.44
H 0.96 0.12 1.04
H -0.29 -1.24 1.70
H -2.83 -1.75 -0.68
H -3.59 -2.97 0.34